Calculated electron affinities of radicals (isolated molecules, 298.15 K, machine-learned potential, ±0.02 eV):

| radical | anion | electron affinity (eV) |
| --- | --- | --- |
| C=C(C)C1CC[N]1 | C=C(C)C1CC[N-]1 | 0.826 |
| C=CC1CC[N]1 | C=CC1CC[N-]1 | 0.798 |
| [CH2]C(=O)CC1CCN1 | [CH2-]C(=O)CC1CCN1 | 2.057 |
| CC(=O)[CH]C1CCN1 | CC(=O)[CH-]C1CCN1 | 1.979 |
| CC(=O)CC1CC[N]1 | CC(=O)CC1CC[N-]1 | 1.113 |